Bond strengths, computed (isolated molecules, 298.15 K, machine-learned potential, ±0.5 kcal/mol)

CC(=O)COC=CCC(=O)O:

bond: radicals formed, bond dissociation enthalpy (kcal/mol)
C-H: CC(=O)COC=[C]CC(=O)O + [H] (hydrogen atom), 111.0
C-H: CC(=O)CO[C]=CCC(=O)O + [H] (hydrogen atom), 110.4
C-O: CC(=O)COC=CC[C]=O + [OH] (hydroxyl radical), 109.4
O-H: CC(=O)COC=CCC([O])=O + [H] (hydrogen atom), 109.4
C-O: CC(=O)C[O] + [CH]=CCC(=O)O, 100.1
C-C: [CH]=COCC(C)=O + [CH2]C(=O)O, 98.2
C-H: [CH2]C(=O)COC=CCC(=O)O + [H] (hydrogen atom), 95.8
C-H: CC(=O)[CH]OC=CCC(=O)O + [H] (hydrogen atom), 86.5
C-C: [CH3] (methyl radical) + O=[C]COC=CCC(=O)O, 86.1
C-H: CC(=O)COC=C[CH]C(=O)O + [H] (hydrogen atom), 81.0
C-C: C[C]=O (acetyl radical) + [CH2]OC=CCC(=O)O, 80.5
C-C: [CH2]C=COCC(C)=O + O=[C]O, 77.5
C-O: [CH2]C(C)=O + [O]C=CCC(=O)O, 55.6

CC(=O)NC=COC[N+](=O)[O-]:

C-H: CC(=O)N[C]=COC[N+](=O)[O-] + [H] (hydrogen atom), 112.5
C-H: CC(=O)NC=[C]OC[N+](=O)[O-] + [H] (hydrogen atom), 112.5
C-N: CC([NH])=O + [CH]=COC[N+](=O)[O-], 111.8
C-O: [CH]=CNC(C)=O + [O]C[N+](=O)[O-], 101.5
C-H: [CH2]C(=O)NC=COC[N+](=O)[O-] + [H] (hydrogen atom), 98.0
C-H: CC(=O)NC=CO[CH][N+](=O)[O-] + [H] (hydrogen atom), 96.1
N-H: CC(=O)[N]C=COC[N+](=O)[O-] + [H] (hydrogen atom), 94.4
C-C: [CH3] (methyl radical) + O=[C]NC=COC[N+](=O)[O-], 90.3
C-N: C[C]=O (acetyl radical) + [NH]C=COC[N+](=O)[O-], 83.0
C-N: [CH2]OC=CNC(C)=O + O=[N+][O-], 58.7
C-O: CC(=O)NC=C[O] + [CH2][N+](=O)[O-], 53.4

CC(=O)NC=COCc1ccncc1:

C-H: CC(=O)NC=COCc1[c]cncc1 + [H] (hydrogen atom), 113.2
C-H: CC(=O)N[C]=COCc1ccncc1 + [H] (hydrogen atom), 111.1
C-N: CC([NH])=O + [CH]=COCc1ccncc1, 109.9
C-H: CC(=O)NC=[C]OCc1ccncc1 + [H] (hydrogen atom), 109.8
C-H: CC(=O)NC=COCc1c[c]ncc1 + [H] (hydrogen atom), 107.4
C-O: [CH]=CNC(C)=O + [O]Cc1ccncc1, 100.4
C-C: [CH2]OC=CNC(C)=O + [c]1ccncc1, 99.2
C-H: [CH2]C(=O)NC=COCc1ccncc1 + [H] (hydrogen atom), 97.8
N-H: CC(=O)[N]C=COCc1ccncc1 + [H] (hydrogen atom), 90.9
C-C: [CH3] (methyl radical) + O=[C]NC=COCc1ccncc1, 89.4
C-H: CC(=O)NC=CO[CH]c1ccncc1 + [H] (hydrogen atom), 83.9
C-N: C[C]=O (acetyl radical) + [NH]C=COCc1ccncc1, 79.8
C-O: CC(=O)NC=C[O] + [CH2]c1ccncc1, 40.8

CC(=O)NCOC=Cc1cccs1:

C-C: [CH]=COCNC(C)=O + [c]1cccs1, 125.3
C-H: CC(=O)NCOC=Cc1cc[c]s1 + [H] (hydrogen atom), 117.3
C-H: CC(=O)NCOC=Cc1[c]ccs1 + [H] (hydrogen atom), 115.6
C-H: CC(=O)NCOC=Cc1c[c]cs1 + [H] (hydrogen atom), 115.3
N-H: CC(=O)[N]COC=Cc1cccs1 + [H] (hydrogen atom), 110.8
C-H: CC(=O)NCO[C]=Cc1cccs1 + [H] (hydrogen atom), 108.9
C-H: CC(=O)NCOC=[C]c1cccs1 + [H] (hydrogen atom), 104.0
C-O: CC(=O)NC[O] + [CH]=Cc1cccs1, 102.1
C-H: [CH2]C(=O)NCOC=Cc1cccs1 + [H] (hydrogen atom), 98.4
C-N: C[C]=O (acetyl radical) + [NH]COC=Cc1cccs1, 98.2
C-N: CC([NH])=O + [CH2]OC=Cc1cccs1, 98.2
C-H: CC(=O)N[CH]OC=Cc1cccs1 + [H] (hydrogen atom), 97.5
C-C: [CH3] (methyl radical) + O=[C]NCOC=Cc1cccs1, 89.4
C-O: [CH2]NC(C)=O + [O]C=Cc1cccs1, 50.7

CC(=O)OCOC=CP(C)C:

C-H: CC(=O)OCO[C]=CP(C)C + [H] (hydrogen atom), 109.1
C-H: CC(=O)OCOC=[C]P(C)C + [H] (hydrogen atom), 101.9
C-H: CC(=O)O[CH]OC=CP(C)C + [H] (hydrogen atom), 99.2
C-H: [CH2]C(=O)OCOC=CP(C)C + [H] (hydrogen atom), 98.6
C-H: [CH2]P(C)C=COCOC(C)=O + [H] (hydrogen atom), 98.5
C-O: CC(=O)OC[O] + [CH]=CP(C)C, 98.3
C-O: C[C]=O (acetyl radical) + CP(C)C=COC[O], 96.8
C-C: [CH3] (methyl radical) + CP(C)C=COCO[C]=O, 94.9
C-O: CC([O])=O + [CH2]OC=CP(C)C, 89.6
C-P: [CH]=COCOC(C)=O + C[P]C, 87.7
C-P: C[P]C=COCOC(C)=O + [CH3] (methyl radical), 70.5
C-O: [CH2]OC(C)=O + CP(C)C=C[O], 62.4

CC(C)C=COC[N+](=O)[O-]:

C-H: CC(C)C=[C]OC[N+](=O)[O-] + [H] (hydrogen atom), 110.0
C-H: CC(C)[C]=COC[N+](=O)[O-] + [H] (hydrogen atom), 109.2
C-H: [CH2]C(C)C=COC[N+](=O)[O-] + [H] (hydrogen atom), 102.3
C-C: C[CH]C (isopropyl radical) + [CH]=COC[N+](=O)[O-], 100.5
C-O: [CH]=CC(C)C + [O]C[N+](=O)[O-], 99.8
C-H: CC(C)C=CO[CH][N+](=O)[O-] + [H] (hydrogen atom), 95.1
C-H: C[C](C)C=COC[N+](=O)[O-] + [H] (hydrogen atom), 83.7
C-C: [CH3] (methyl radical) + C[CH]C=COC[N+](=O)[O-], 73.9
C-O: CC(C)C=C[O] + [CH2][N+](=O)[O-], 61.3
C-N: [CH2]OC=CC(C)C + O=[N+][O-], 58.3

CC=COCC#N:

C-C: [CH2]OC=CC + [C]#N, 113.6
C-H: CC=[C]OCC#N + [H] (hydrogen atom), 110.0
C-H: C[C]=COCC#N + [H] (hydrogen atom), 108.9
C-C: [CH3] (methyl radical) + [CH]=COCC#N, 102.1
C-O: [CH]=CC + N#CC[O], 101.2
C-H: CC=CO[CH]C#N + [H] (hydrogen atom), 88.4
C-H: [CH2]C=COCC#N + [H] (hydrogen atom), 87.0
C-O: CC=C[O] + [CH2]C#N, 49.6

CC=COCF:

C-F: [CH2]OC=CC + [F] (fluorine atom), 115.3
C-H: CC=[C]OCF + [H] (hydrogen atom), 111.0
C-H: C[C]=COCF + [H] (hydrogen atom), 110.1
C-C: [CH3] (methyl radical) + [CH]=COCF, 103.0
C-H: CC=CO[CH]F + [H] (hydrogen atom), 99.5
C-O: [CH]=CC + [O]CF, 96.6
C-H: [CH2]C=COCF + [H] (hydrogen atom), 86.3
C-O: CC=C[O] + [CH2]F, 68.0